A relaxed molecule: computed positions (Å); atoms in no particular order

atom x y z
C1 1.545 1.118 -0.548
C2 1.400 -0.005 0.404
S3 -2.064 0.592 -2.441
H4 -4.195 1.165 -1.625
H5 3.292 0.322 1.319
C6 -0.653 0.464 -1.333
O7 2.532 1.833 -0.577
H8 3.044 -1.573 2.924
H9 -0.812 -2.448 1.240
C10 2.409 -0.301 1.328
O11 -0.784 -0.564 -0.472
C12 0.400 1.284 -1.440
C13 0.254 -0.794 0.400
H14 0.988 -2.953 2.875
C15 0.091 -1.859 1.281
H16 0.383 2.066 -2.185
O17 -1.823 1.785 -3.273
H18 -3.252 0.279 -0.393
C19 2.264 -1.351 2.211
H20 -2.896 2.010 -0.730
C21 -3.224 1.062 -1.147
C22 1.101 -2.131 2.185

Bonds of each atom but hydrogen, with their lengths:
C1: C2 1.479, O7 1.219, C12 1.461
C2: C1 1.479, C10 1.400, C13 1.391
S3: C6 1.799, O17 1.474, C21 1.800
C6: S3 1.799, O11 1.347, C12 1.339
O7: C1 1.219
C10: C2 1.400, H5 1.081, C19 1.380
O11: C6 1.347, C13 1.375
C12: C1 1.461, C6 1.339, H16 1.080
C13: C2 1.391, O11 1.375, C15 1.392
C15: H9 1.079, C13 1.392, C22 1.382
O17: S3 1.474
C19: H8 1.080, C10 1.380, C22 1.401
C21: S3 1.800, H4 1.087, H18 1.087, H20 1.086
C22: H14 1.079, C15 1.382, C19 1.401

Double bonds: C1=O7, S3=O17
Aromatic bonds: C1:C2, C1:C12, C2:C10, C2:C13, C6:O11, C6:C12, C10:C19, O11:C13, C13:C15, C15:C22, C19:C22

SMILES: C[S@@](=O)c1cc(=O)c2ccccc2o1

Atoms in the order of the SMILES: C21, S3, O17, C6, C12, C1, O7, C2, C10, C19, C22, C15, C13, O11